Reaction thermochemistry, computed (gas phase, 298.15 K, ±2 kJ/mol)

reaction: heat of reaction (kJ/mol)
CC(=O)NCNCO + C (methane) = CC (ethane) + O=CNCNCO: 39.0
CC(=O)NCNCO + O (water) = CC(=O)O (acetic acid) + NCNCO: 35.3
CC(=O)NCNCO + ClCl (chlorine) = CC(=O)NCNC(O)Cl + Cl (hydrogen chloride): -130.1
CC(=O)NCNCO + ClCl (chlorine) = O=C(CCl)NCNCO + Cl (hydrogen chloride): -102.5
CC(=O)NCNCO = CC(=O)NCNC=O + [H][H] (hydrogen): 11.2